# Bond lengths and angles (calculated, isolated molecules, atoms numbered as in the SMILES, hydrogens last)

## NC(=O)c1cc(C(N)=O)on1

| bond | length (Å) |
| --- | --- |
| N1-C2 | 1.350 |
| C2=O3 | 1.214 |
| C2-C4 | 1.493 |
| C4:C5 | 1.417 |
| C5:C6 | 1.353 |
| C6-C7 | 1.485 |
| C7-N8 | 1.352 |
| C7=O9 | 1.213 |
| C6:O10 | 1.353 |
| O10:N11 | 1.380 |
| N11:C4 | 1.311 |

| angle | value (degrees) |
| --- | --- |
| N1-C2-O3 | 124.9 |
| N1-C2-C4 | 114.7 |
| O3-C2-C4 | 120.4 |
| C2-C4-C5 | 126.7 |
| C2-C4-N11 | 121.1 |
| C5-C4-N11 | 112.2 |
| C4-C5-C6 | 103.0 |
| C5-C6-C7 | 131.2 |
| C5-C6-O10 | 110.4 |
| C7-C6-O10 | 118.5 |
| C6-C7-N8 | 114.8 |
| C6-C7-O9 | 120.4 |
| N8-C7-O9 | 124.8 |
| C6-O10-N11 | 108.6 |

## N[C@](O)(CO)CF

| bond | length (Å) |
| --- | --- |
| N1-C2 | 1.447 |
| C2-O3 | 1.417 |
| C2-C4 | 1.522 |
| C4-O5 | 1.409 |
| C2-C6 | 1.514 |
| C6-F7 | 1.397 |

| angle | value (degrees) |
| --- | --- |
| N1-C2-O3 | 113.9 |
| N1-C2-C4 | 108.1 |
| N1-C2-C6 | 108.7 |
| O3-C2-C4 | 105.5 |
| O3-C2-C6 | 110.0 |
| C4-C2-C6 | 110.6 |
| C2-C4-O5 | 111.2 |
| C2-C6-F7 | 108.1 |

## O=Cc1ccccc1N(C#C[N+](=O)[O-])C(=O)NC1CC1

| bond | length (Å) |
| --- | --- |
| O1=C2 | 1.209 |
| C2-C3 | 1.481 |
| C3:C4 | 1.393 |
| C4:C5 | 1.389 |
| C5:C6 | 1.388 |
| C6:C7 | 1.392 |
| C7:C8 | 1.384 |
| C8-N9 | 1.431 |
| N9-C10 | 1.325 |
| C10#C11 | 1.207 |
| C11-N12 | 1.384 |
| N12=O13 | 1.227 |
| N12-O14 | 1.224 |
| N9-C15 | 1.435 |
| C15=O16 | 1.206 |
| C15-N17 | 1.346 |
| N17-C18 | 1.430 |
| C18-C19 | 1.499 |
| C19-C20 | 1.503 |
| C8:C3 | 1.401 |
| C20-C18 | 1.496 |

| angle | value (degrees) |
| --- | --- |
| O1-C2-C3 | 126.2 |
| C2-C3-C4 | 116.9 |
| C2-C3-C8 | 124.6 |
| C4-C3-C8 | 118.5 |
| C3-C4-C5 | 121.2 |
| C4-C5-C6 | 119.5 |
| C5-C6-C7 | 120.1 |
| C6-C7-C8 | 120.0 |
| C7-C8-N9 | 118.5 |
| C7-C8-C3 | 120.6 |
| N9-C8-C3 | 120.9 |
| C8-N9-C10 | 119.2 |
| C8-N9-C15 | 118.4 |
| C10-N9-C15 | 122.3 |

## C#Cc1cc(C(C)(C)C)cc(Cl)n1

| bond | length (Å) |
| --- | --- |
| C1#C2 | 1.206 |
| C2-C3 | 1.435 |
| C3:C4 | 1.389 |
| C4:C5 | 1.398 |
| C5-C6 | 1.521 |
| C6-C7 | 1.526 |
| C6-C8 | 1.533 |
| C6-C9 | 1.533 |
| C5:C10 | 1.388 |
| C10:C11 | 1.395 |
| C11-Cl12 | 1.734 |
| C11:N13 | 1.313 |
| N13:C3 | 1.347 |

| angle | value (degrees) |
| --- | --- |
| C1-C2-C3 | 178.1 |
| C2-C3-C4 | 119.9 |
| C2-C3-N13 | 116.9 |
| C4-C3-N13 | 123.2 |
| C3-C4-C5 | 119.9 |
| C4-C5-C6 | 120.2 |
| C4-C5-C10 | 116.8 |
| C6-C5-C10 | 123.0 |
| C5-C6-C7 | 112.0 |
| C5-C6-C8 | 109.0 |
| C5-C6-C9 | 109.0 |
| C7-C6-C8 | 108.7 |
| C7-C6-C9 | 108.7 |
| C8-C6-C9 | 109.5 |

## C=COCCl

| bond | length (Å) |
| --- | --- |
| C1=C2 | 1.330 |
| C2-O3 | 1.367 |
| O3-C4 | 1.382 |
| C4-Cl5 | 1.795 |

| angle | value (degrees) |
| --- | --- |
| C1-C2-O3 | 127.6 |
| C2-O3-C4 | 117.2 |
| O3-C4-Cl5 | 112.8 |